# Enthalpies of isomers of C9H8N2O2S (computed, isolated molecules, 298.15 K, ±0.6 kcal/mol)

isomer,enthalpy above the lowest of these (kcal/mol)
CSc1ccc2nc(C(=O)O)[nH]c2c1,0.0
COC(=O)c1ccc2nc(S)[nH]c2c1,7.3
CC(=O)Oc1ccc2nc(S)[nH]c2c1,9.3
COC(=O)c1nc2ccc(S)cc2[nH]1,10.3
NS(=O)(=O)c1ccc2ncccc2c1,21.6
NS(=O)(=O)c1ccc2cccnc2c1,22.0
NS(=O)(=O)c1cccc2ncccc12,22.9
NS(=O)(=O)c1cc2ccccc2cn1,23.0
CS(=O)(=O)c1cccc2ncncc12,30.9
CC(=O)Nc1cc(-c2cccs2)on1,44.3
N#C[C@@H](CS)c1ccc([N+](=O)[O-])cc1,89.3
O=[N+]([O-])c1ccc(/C=C/C=N/S)cc1,108.1